Calculated conformers of COC(=O)C/N=C/CCl (gas phase, atoms numbered as in the SMILES, hydrogens last, from a machine-learned potential, ±0.004 eV):

conformer,shape,relative energy (eV)
1,C1-O2-C3-O4 -2°; O2-C3-C5-N6 149°; C3-C5-N6-C7 86°; N6-C7-C8-Cl9 -127°,0.000
2,C1-O2-C3-O4 1°; O2-C3-C5-N6 45°; C3-C5-N6-C7 -115°; N6-C7-C8-Cl9 127°,0.028
3,C1-O2-C3-O4 -1°; O2-C3-C5-N6 154°; C3-C5-N6-C7 112°; N6-C7-C8-Cl9 130°,0.032
4,C1-O2-C3-O4 1°; O2-C3-C5-N6 42°; C3-C5-N6-C7 -117°; N6-C7-C8-Cl9 -125°,0.033
5,C1-O2-C3-O4 -1°; O2-C3-C5-N6 -48°; C3-C5-N6-C7 116°; N6-C7-C8-Cl9 125°,0.034